A relaxed molecule: computed positions (Å); atoms in the order of the SMILES, hydrogens last

atom x y z
C1 -2.39 -2.13 0.99
S2 -1.81 -1.45 -0.53
O3 -0.77 -2.30 -1.02
O4 -2.96 -1.17 -1.34
C5 -1.11 0.07 -0.06
C6 0.21 0.21 -0.13
O7 0.79 1.40 0.19
P8 2.33 1.64 -0.16
O9 3.20 0.50 0.08
O10 2.63 2.95 0.65
O11 2.25 2.15 -1.64
H12 -3.10 -1.45 1.44
H13 -2.87 -3.07 0.74
H14 -1.54 -2.30 1.65
H15 -1.78 0.87 0.21
H16 0.87 -0.60 -0.42
H17 3.02 2.76 1.51
H18 3.02 1.91 -2.15

Bonds of each atom but hydrogen, with their lengths:
C1: S2 1.76, H12 1.08, H13 1.08, H14 1.09
S2: C1 1.76, O3 1.43, O4 1.43, C5 1.74
O3: S2 1.43
O4: S2 1.43
C5: S2 1.74, C6 1.33, H15 1.08
C6: C5 1.33, O7 1.36, H16 1.08
O7: C6 1.36, P8 1.60
P8: O7 1.60, O9 1.45, O10 1.57, O11 1.57
O9: P8 1.45
O10: P8 1.57, H17 0.96
O11: P8 1.57, H18 0.95

Double bonds: S2=O3, S2=O4, C5=C6, P8=O9

SMILES: CS(=O)(=O)/C=C/OP(=O)(O)O